Electron affinities of radicals (computed, isolated molecules, 298.15 K, ±0.6 kcal/mol):

radical	anion	electron affinity (kcal/mol)
CSC[N]C(=O)c1cccc(-c2ccccc2)c1	CSC[N-]C(=O)c1cccc(-c2ccccc2)c1	74.2
CSC[N]C(=O)c1cccc(C(=O)O)c1	CSC[N-]C(=O)c1cccc(C(=O)O)c1	77.3
CSCNC(=O)c1cccc(C([O])=O)c1	CSCNC(=O)c1cccc(C(=O)[O-])c1	91.2
CSC[N]C(=O)c1cccc(C(C)=O)c1	CSC[N-]C(=O)c1cccc(C(C)=O)c1	78.8
[CH2]C(=O)c1cccc(C(=O)NCSC)c1	[CH2-]C(=O)c1cccc(C(=O)NCSC)c1	55.9
CSC[N]C(=O)c1cccc(C(C)C)c1	CSC[N-]C(=O)c1cccc(C(C)C)c1	72.3
CSC[N]C(=O)c1cccc(C(N)=O)c1	CSC[N-]C(=O)c1cccc(C(N)=O)c1	78.4
CSCNC(=O)c1cccc(C([NH])=O)c1	CSCNC(=O)c1cccc(C([NH-])=O)c1	78.2
CSC[N]C(=O)c1cccc(C2CC2)c1	CSC[N-]C(=O)c1cccc(C2CC2)c1	72.4